Computed bond dissociation enthalpies of NC(=O)N1CCNCC1 (isolated molecules, 298.15 K, ±2 kJ/mol)

bond: radicals formed, bond dissociation enthalpy (kJ/mol)
N-H: [NH]C(=O)N1CCNCC1 + [H], 447
N-H: NC(=O)N1CC[N]CC1 + [H], 396
C-N: [NH2] + O=[C]N1CCNCC1, 394
C-H: NC(=O)N1C[CH]NCC1 + [H], 388
C-H: NC(=O)N1[CH]CNCC1 + [H], 388
C-N: N[C]=O + C1CNCC[N]1, 370